**Conformers, calculated (isolated molecules, atoms numbered as in the SMILES, hydrogens last, ±0.1 kcal/mol)**

OCC/C=C/[C@@]12CCCCC[C@H]1[C@H](/C=C\c1ccsn1)C2

{"conformer": "1", "shape": "H22-O1-C2-C3 -72°; O1-C2-C3-C4 63°; C2-C3-C4-C5 -111°; C4-C5-C6-C7 133°; C12-C13-C14-C15 112°; hydrogen bond O1-H···N20 2.30 Å", "relative_energy_kcal_per_mol": 0.00}
{"conformer": "2", "shape": "H22-O1-C2-C3 75°; O1-C2-C3-C4 -57°; C2-C3-C4-C5 -101°; C4-C5-C6-C7 137°; C12-C13-C14-C15 122°; hydrogen bond O1-H···N20 2.21 Å", "relative_energy_kcal_per_mol": 0.95}
{"conformer": "3", "shape": "H22-O1-C2-C3 -42°; O1-C2-C3-C4 63°; C2-C3-C4-C5 -117°; C4-C5-C6-C7 88°; C12-C13-C14-C15 143°", "relative_energy_kcal_per_mol": 2.72}
{"conformer": "4", "shape": "H22-O1-C2-C3 -66°; O1-C2-C3-C4 -61°; C2-C3-C4-C5 -123°; C4-C5-C6-C7 123°; C12-C13-C14-C15 145°", "relative_energy_kcal_per_mol": 2.95}
{"conformer": "5", "shape": "H22-O1-C2-C3 -53°; O1-C2-C3-C4 -59°; C2-C3-C4-C5 118°; C4-C5-C6-C7 15°; C12-C13-C14-C15 103°", "relative_energy_kcal_per_mol": 3.59}

OCC/C=C\[C@@]12CCCCC[C@@H]1[C@@H](/C=C\c1ccsn1)C2

{"conformer": "1", "shape": "H22-O1-C2-C3 50°; O1-C2-C3-C4 -61°; C2-C3-C4-C5 123°; C4-C5-C6-C7 79°; C12-C13-C14-C15 -163°", "relative_energy_kcal_per_mol": 0.00}
{"conformer": "2", "shape": "H22-O1-C2-C3 -177°; O1-C2-C3-C4 67°; C2-C3-C4-C5 -118°; C4-C5-C6-C7 78°; C12-C13-C14-C15 -152°", "relative_energy_kcal_per_mol": 1.44}
{"conformer": "3", "shape": "H22-O1-C2-C3 54°; O1-C2-C3-C4 -62°; C2-C3-C4-C5 115°; C4-C5-C6-C7 178°; C12-C13-C14-C15 161°", "relative_energy_kcal_per_mol": 2.69}
{"conformer": "4", "shape": "H22-O1-C2-C3 -68°; O1-C2-C3-C4 60°; C2-C3-C4-C5 112°; C4-C5-C6-C7 81°; C12-C13-C14-C15 -153°", "relative_energy_kcal_per_mol": 2.73}
{"conformer": "5", "shape": "H22-O1-C2-C3 159°; O1-C2-C3-C4 178°; C2-C3-C4-C5 109°; C4-C5-C6-C7 88°; C12-C13-C14-C15 132°", "relative_energy_kcal_per_mol": 2.97}

OCC/C=C/[C@@H]1CCO[C@@H](C(F)F)O1

{"conformer": "1", "shape": "H15-O1-C2-C3 -52°; O1-C2-C3-C4 64°; C2-C3-C4-C5 -110°; C4-C5-C6-C7 113°; O9-C10-C11-F12 -172°; C5 on C6 equatorial; C11 on C10 axial", "relative_energy_kcal_per_mol": 0.00}
{"conformer": "2", "shape": "H15-O1-C2-C3 54°; O1-C2-C3-C4 -64°; C2-C3-C4-C5 105°; C4-C5-C6-C7 -117°; O9-C10-C11-F12 -169°", "relative_energy_kcal_per_mol": 1.08}
{"conformer": "3", "shape": "H15-O1-C2-C3 -63°; O1-C2-C3-C4 179°; C2-C3-C4-C5 114°; C4-C5-C6-C7 117°; O9-C10-C11-F12 59°; C5 on C6 equatorial; C11 on C10 axial", "relative_energy_kcal_per_mol": 1.62}
{"conformer": "4", "shape": "H15-O1-C2-C3 73°; O1-C2-C3-C4 -63°; C2-C3-C4-C5 -115°; C4-C5-C6-C7 116°; O9-C10-C11-F12 -58°; C5 on C6 equatorial; C11 on C10 axial", "relative_energy_kcal_per_mol": 1.68}
{"conformer": "5", "shape": "H15-O1-C2-C3 53°; O1-C2-C3-C4 -66°; C2-C3-C4-C5 -15°; C4-C5-C6-C7 -8°; O9-C10-C11-F12 61°; C5 on C6 equatorial; C11 on C10 axial", "relative_energy_kcal_per_mol": 1.90}